Bonds broken and formed (calculated, gas phase, 298.15 K, bond dissociation enthalpies in kcal/mol, machine-learned potential, ±0.5 kcal/mol)

FC=C=CCF + CCl → CC=C=CF + FCCl
Broken: C-C in FC=C=CCF 79.2, C-Cl in CCl 83.6
Formed: C-C in CC=C=CF 79.6, C-Cl in FCCl 84.9
ΔH = 162.8 - 164.5 = -1.7 kcal/mol